Conformers (calculated, gas phase, atoms numbered as in the SMILES, hydrogens last, machine-learned potential, ±0.1 kcal/mol)

**CSc1ncc(C(=O)OCNC(=O)[C@H]2O[C@H]3CCC[C@@H]32)s1**

conformer	shape	ΔE (kcal/mol)
1	C1-S2-C3-N4 -1°; C5-C6-C7-O8 -179°; C6-C7-O9-C10 -179°; C7-O9-C10-N11 69°; O9-C10-N11-C12 89°	0.00
2	C1-S2-C3-N4 180°; C5-C6-C7-O8 1°; C6-C7-O9-C10 179°; C7-O9-C10-N11 -70°; O9-C10-N11-C12 -89°	1.30
3	C1-S2-C3-N4 -2°; C5-C6-C7-O8 -2°; C6-C7-O9-C10 178°; C7-O9-C10-N11 180°; O9-C10-N11-C12 86°; hydrogen bond N11-H···O15 2.14 Å	2.31
4	C1-S2-C3-N4 1°; C5-C6-C7-O8 1°; C6-C7-O9-C10 -178°; C7-O9-C10-N11 -180°; O9-C10-N11-C12 -86°; hydrogen bond N11-H···O15 2.15 Å	2.61
5	C1-S2-C3-N4 0°; C5-C6-C7-O8 180°; C6-C7-O9-C10 -180°; C7-O9-C10-N11 -179°; O9-C10-N11-C12 -91°; hydrogen bond N11-H···O15 2.15 Å	2.64

**CSc1ncc(C(=O)OCNC(=O)[C@H]2O[C@@H]3CCC[C@H]32)s1**

conformer	shape	ΔE (kcal/mol)
1	C1-S2-C3-N4 0°; C5-C6-C7-O8 -180°; C6-C7-O9-C10 -180°; C7-O9-C10-N11 -70°; O9-C10-N11-C12 -93°	0.00
2	C1-S2-C3-N4 -1°; C5-C6-C7-O8 0°; C6-C7-O9-C10 179°; C7-O9-C10-N11 -70°; O9-C10-N11-C12 -90°	0.04
3	C1-S2-C3-N4 0°; C5-C6-C7-O8 179°; C6-C7-O9-C10 179°; C7-O9-C10-N11 179°; O9-C10-N11-C12 88°; hydrogen bond N11-H···O15 2.15 Å	1.83

**CS(=O)(=O)CCCC(F)(F)F**

conformer	shape	ΔE (kcal/mol)
1	C1-S2-C5-C6 -171°; S2-C5-C6-C7 -68°; C5-C6-C7-C8 -170°; C6-C7-C8-F9 -179°	0.00
2	C1-S2-C5-C6 70°; S2-C5-C6-C7 76°; C5-C6-C7-C8 179°; C6-C7-C8-F9 -179°	0.18
3	C1-S2-C5-C6 178°; S2-C5-C6-C7 168°; C5-C6-C7-C8 64°; C6-C7-C8-F9 172°	0.29
4	C1-S2-C5-C6 -180°; S2-C5-C6-C7 -179°; C5-C6-C7-C8 -180°; C6-C7-C8-F9 60°	0.40
5	C1-S2-C5-C6 69°; S2-C5-C6-C7 169°; C5-C6-C7-C8 68°; C6-C7-C8-F9 -68°	0.47

**Cc1cccnc1Cc1ccccc1**

conformer	shape	ΔE (kcal/mol)
1	N6-C7-C8-C9 -102°; C7-C8-C9-C10 50°	0.00
2	N6-C7-C8-C9 -102°; C7-C8-C9-C10 -126°	0.03